Bond dissociation enthalpy by substituent, computed (isolated molecules, 298.15 K, machine-learned potential, ±0.5 kcal/mol):

substituent	molecule	product	bond dissociation enthalpy (kcal/mol)
tert-butyl	CC(C)(C)c1ccccc1S(C)(=O)=O	CC(C)(C)c1ccc[c]c1S(C)(=O)=O + [H]	111.6
isopropyl	CC(C)c1ccccc1S(C)(=O)=O	CC(C)c1ccc[c]c1S(C)(=O)=O + [H]	113.5
ethyl	CCc1ccccc1S(C)(=O)=O	CCc1ccc[c]c1S(C)(=O)=O + [H]	113.9
aminomethyl	CS(=O)(=O)c1ccccc1CN	CS(=O)(=O)c1[c]cccc1CN + [H]	114.0
acetoxy	CC(=O)Oc1ccccc1S(C)(=O)=O	CC(=O)Oc1ccc[c]c1S(C)(=O)=O + [H]	114.1
hydroxy	CS(=O)(=O)c1ccccc1O	CS(=O)(=O)c1[c]cccc1O + [H]	114.1
benzyl	CS(=O)(=O)c1ccccc1Cc1ccccc1	CS(=O)(=O)c1[c]cccc1Cc1ccccc1 + [H]	114.1
hydroxymethyl	CS(=O)(=O)c1ccccc1CO	CS(=O)(=O)c1[c]cccc1CO + [H]	114.1
formyl	CS(=O)(=O)c1ccccc1C=O	CS(=O)(=O)c1[c]cccc1C=O + [H]	114.4
acetamido	CC(=O)Nc1ccccc1S(C)(=O)=O	CC(=O)Nc1ccc[c]c1S(C)(=O)=O + [H]	114.5
methylsulfonyl	CS(=O)(=O)c1ccccc1S(C)(=O)=O	CS(=O)(=O)c1[c]cccc1S(C)(=O)=O + [H]	114.6
mercapto	CS(=O)(=O)c1ccccc1S	CS(=O)(=O)c1[c]cccc1S + [H]	114.6
methylthio	CSc1ccccc1S(C)(=O)=O	CSc1ccc[c]c1S(C)(=O)=O + [H]	114.7
bromo	CS(=O)(=O)c1ccccc1Br	CS(=O)(=O)c1[c]cccc1Br + [H]	114.8
chloro	CS(=O)(=O)c1ccccc1Cl	CS(=O)(=O)c1[c]cccc1Cl + [H]	115.0
methoxycarbonyl	COC(=O)c1ccccc1S(C)(=O)=O	COC(=O)c1ccc[c]c1S(C)(=O)=O + [H]	115.0
carbamoyl	CS(=O)(=O)c1ccccc1C(N)=O	CS(=O)(=O)c1[c]cccc1C(N)=O + [H]	115.1
nitro	CS(=O)(=O)c1ccccc1[N+](=O)[O-]	CS(=O)(=O)c1[c]cccc1[N+](=O)[O-] + [H]	115.2
ethynyl	C#Cc1ccccc1S(C)(=O)=O	C#Cc1ccc[c]c1S(C)(=O)=O + [H]	115.2
cyano	CS(=O)(=O)c1ccccc1C#N	CS(=O)(=O)c1[c]cccc1C#N + [H]	115.7